Calculated electron affinities of radicals (gas phase, 298.15 K, ±1.8 kJ/mol)

radical,anion,electron affinity (kJ/mol)
[O]CC=C[N+](=O)[O-],O=[N+]([O-])C=CC[O-],266.6